Conformers (calculated, gas phase, atoms numbered as in the SMILES, hydrogens last, ±0.4 kJ/mol):

**O=C(Oc1cnncn1)c1nnsn1**

conformer: shape | energy above the lowest (kJ/mol)
- 1: O1-C2-O3-C4 3°; C2-O3-C4-C5 47°; O1-C2-C10-N11 -2° | 0.0
- 2: O1-C2-O3-C4 4°; C2-O3-C4-C5 53°; O1-C2-C10-N11 -174° | 0.3
- 3: O1-C2-O3-C4 136°; C2-O3-C4-C5 161°; O1-C2-C10-N11 157° | 1.5

16
O=C(Oc1cnncn1)c1nnsn1 conformer 1, 0.0 kJ/mol
O 0.3716 -1.3310 -1.2332
C 0.7014 -0.2237 -0.9356
O 0.1372 0.5352 0.0382
C -0.8634 -0.0176 0.8030
C -0.7723 -1.2951 1.3680
N -1.7238 -1.7345 2.1741
N -2.7725 -0.9459 2.4287
C -2.7996 0.2474 1.8575
N -1.8735 0.7713 1.0386
C 1.7977 0.5330 -1.6026
N 2.5131 -0.0792 -2.5944
N 3.4217 0.7085 -3.0621
S 3.3452 2.1604 -2.2559
N 2.1223 1.7706 -1.2842
H 0.0541 -1.9612 1.1790
H -3.6592 0.8620 2.0809

16
O=C(Oc1cnncn1)c1nnsn1 conformer 2, 0.3 kJ/mol
O 0.6554 1.6524 0.5844
C 0.0953 1.1535 -0.3436
O -0.1609 -0.1705 -0.4888
C 0.1860 -1.0049 0.5494
C -0.2414 -0.7769 1.8620
N 0.0290 -1.6543 2.8120
N 0.7248 -2.7521 2.4966
C 1.1068 -2.9017 1.2388
N 0.8646 -2.0647 0.2157
C -0.4154 1.9069 -1.5240
N -1.1557 1.3052 -2.5025
N -1.4990 2.1565 -3.4124
S -0.8884 3.6469 -3.0100
N -0.1726 3.1981 -1.6426
H -0.7986 0.1016 2.1479
H 1.6700 -3.7962 1.0170

16
O=C(Oc1cnncn1)c1nnsn1 conformer 3, 1.5 kJ/mol
O 1.6402 -2.4920 0.9334
C 0.8490 -1.7388 0.4726
O -0.0578 -1.0820 1.2853
C -0.2790 0.2368 1.0792
C -1.4561 0.7965 1.5941
N -1.6972 2.0839 1.4552
N -0.7989 2.8453 0.8099
C 0.2912 2.2582 0.3526
N 0.6172 0.9570 0.4611
C 0.6408 -1.5337 -0.9908
N -0.5393 -1.0422 -1.4729
N -0.5262 -0.9846 -2.7643
S 0.9400 -1.5349 -3.3066
N 1.5700 -1.8655 -1.8627
H -2.1909 0.1986 2.1117
H 0.9970 2.8972 -0.1578

**COc1cc2ccccc2nc1OC**

- 1: C1-O2-C3-C4 0°; N11-C12-O13-C14 0° | 0.0
- 2: C1-O2-C3-C4 113°; N11-C12-O13-C14 1° | 9.4

**OCC[C@@H]1CCc2c(/C=N/O)coc2[C@@H]1/C=C/c1ccccc1**

- 1: H24-O1-C2-C3 -48°; O1-C2-C3-C4 -66°; C2-C3-C4-C5 -166°; C7-C8-C9-N10 2°; C9-N10-O11-H35 180° | 0.0
- 2: H24-O1-C2-C3 66°; O1-C2-C3-C4 175°; C2-C3-C4-C5 -175°; C7-C8-C9-N10 2°; C9-N10-O11-H35 180° | 0.5
- 3: H24-O1-C2-C3 -67°; O1-C2-C3-C4 62°; C2-C3-C4-C5 -178°; C7-C8-C9-N10 2°; C9-N10-O11-H35 -180° | 1.3
- 4: H24-O1-C2-C3 175°; O1-C2-C3-C4 173°; C2-C3-C4-C5 -176°; C7-C8-C9-N10 2°; C9-N10-O11-H35 180° | 1.4
- 5: H24-O1-C2-C3 -60°; O1-C2-C3-C4 176°; C2-C3-C4-C5 -175°; C7-C8-C9-N10 3°; C9-N10-O11-H35 -179° | 2.1

**OCC[C@@H]1CCc2c(/C=N/O)coc2[C@H]1/C=C\c1ccccc1**

- 1: H24-O1-C2-C3 -178°; O1-C2-C3-C4 -179°; C2-C3-C4-C5 -74°; C7-C8-C9-N10 1°; C9-N10-O11-H35 180° | 0.0
- 2: H24-O1-C2-C3 67°; O1-C2-C3-C4 -60°; C2-C3-C4-C5 -56°; C7-C8-C9-N10 -2°; C9-N10-O11-H35 180° | 1.9
- 3: H24-O1-C2-C3 -60°; O1-C2-C3-C4 -178°; C2-C3-C4-C5 -74°; C7-C8-C9-N10 180°; C9-N10-O11-H35 180° | 8.1
- 4: H24-O1-C2-C3 67°; O1-C2-C3-C4 67°; C2-C3-C4-C5 -78°; C7-C8-C9-N10 -178°; C9-N10-O11-H35 -180° | 8.6
- 5: H24-O1-C2-C3 52°; O1-C2-C3-C4 54°; C2-C3-C4-C5 173°; C7-C8-C9-N10 -2°; C9-N10-O11-H35 180° | 11.5

**OCC[C@@H]1CCc2c(/C=N\O)coc2[C@@H]1/C=C/c1ccccc1**

- 1: H24-O1-C2-C3 174°; O1-C2-C3-C4 173°; C2-C3-C4-C5 -176°; C7-C8-C9-N10 180°; C9-N10-O11-H35 180° | 0.0
- 2: H24-O1-C2-C3 -60°; O1-C2-C3-C4 -179°; C2-C3-C4-C5 -76°; C7-C8-C9-N10 179°; C9-N10-O11-H35 180° | 2.7
- 3: H24-O1-C2-C3 177°; O1-C2-C3-C4 79°; C2-C3-C4-C5 -61°; C7-C8-C9-N10 180°; C9-N10-O11-H35 -180° | 4.8
- 4: H24-O1-C2-C3 178°; O1-C2-C3-C4 56°; C2-C3-C4-C5 -177°; C7-C8-C9-N10 23°; C9-N10-O11-H35 178° | 8.3
- 5: H24-O1-C2-C3 -58°; O1-C2-C3-C4 -168°; C2-C3-C4-C5 -55°; C7-C8-C9-N10 179°; C9-N10-O11-H35 -180° | 9.2

**CC(C)CN(C)c1ccc2c(C(=O)O)cnnc2c1S**

- 1: C1-C2-C4-N5 179°; C2-C4-N5-C6 170°; C4-N5-C7-C8 -34°; C10-C11-C12-O13 2°; C11-C12-O14-H35 -180° | 0.0
- 2: C1-C2-C4-N5 -179°; C2-C4-N5-C6 -61°; C4-N5-C7-C8 97°; C10-C11-C12-O13 -10°; C11-C12-O14-H35 179° | 5.4
- 3: C1-C2-C4-N5 59°; C2-C4-N5-C6 56°; C4-N5-C7-C8 122°; C10-C11-C12-O13 -2°; C11-C12-O14-H35 180° | 5.9
- 4: C1-C2-C4-N5 -56°; C2-C4-N5-C6 -72°; C4-N5-C7-C8 30°; C10-C11-C12-O13 -159°; C11-C12-O14-H35 178° | 8.5
- 5: C1-C2-C4-N5 -65°; C2-C4-N5-C6 -153°; C4-N5-C7-C8 42°; C10-C11-C12-O13 -6°; C11-C12-O14-H35 179° | 13.6